## Computed isomers of C8H6N2O2 (gas phase, 298.15 K, machine-learned potential, ±0.01 eV)

| isomer | relative enthalpy (eV) |
| --- | --- |
| O/N=C/c1cccc2cnoc12 | 0.000 |
| O/N=C\c1cccc2cnoc12 | 0.070 |